Conformers (computed, gas phase, atoms numbered as in the SMILES, hydrogens last, from a machine-learned potential, ±0.1 kcal/mol)

O=S(=O)(N[C@@]1(Cl)CCC[C@@H](Br)C1)C1CNNC1

{"conformer": "1", "shape": "O1-S2-N4-C5 -48°; S2-N4-C5-Cl6 -75°; O1-S2-C13-C14 176°; N4 on C5 equatorial; Cl6 on C5 axial; Br11 on C10 equatorial", "delta_e_kcal_per_mol": 0.00}
{"conformer": "2", "shape": "O1-S2-N4-C5 175°; S2-N4-C5-Cl6 -80°; O1-S2-C13-C14 -45°; N4 on C5 equatorial; Cl6 on C5 axial; Br11 on C10 equatorial", "delta_e_kcal_per_mol": 0.08}
{"conformer": "3", "shape": "O1-S2-N4-C5 49°; S2-N4-C5-Cl6 76°; O1-S2-C13-C14 72°; N4 on C5 equatorial; Cl6 on C5 axial; Br11 on C10 equatorial", "delta_e_kcal_per_mol": 0.26}
{"conformer": "4", "shape": "O1-S2-N4-C5 -18°; S2-N4-C5-Cl6 -170°; O1-S2-C13-C14 173°; N4 on C5 equatorial; Cl6 on C5 axial; Br11 on C10 equatorial", "delta_e_kcal_per_mol": 2.16}
{"conformer": "5", "shape": "O1-S2-N4-C5 -18°; S2-N4-C5-Cl6 -57°; O1-S2-C13-C14 -43°; N4 on C5 equatorial; Cl6 on C5 axial; Br11 on C10 equatorial", "delta_e_kcal_per_mol": 2.99}

O=S(=O)(N[C@@]1(Cl)CCC[C@H](Br)C1)C1CNNC1

{"conformer": "1", "shape": "O1-S2-N4-C5 37°; S2-N4-C5-Cl6 88°; O1-S2-C13-C14 -169°; N4 on C5 axial; Cl6 on C5 equatorial; Br11 on C10 equatorial", "delta_e_kcal_per_mol": 0.00}
{"conformer": "2", "shape": "O1-S2-N4-C5 -50°; S2-N4-C5-Cl6 -76°; O1-S2-C13-C14 -72°", "delta_e_kcal_per_mol": 3.63}
{"conformer": "3", "shape": "O1-S2-N4-C5 179°; S2-N4-C5-Cl6 79°; O1-S2-C13-C14 -66°; N4 on C5 equatorial; Cl6 on C5 axial; Br11 on C10 axial", "delta_e_kcal_per_mol": 6.54}
{"conformer": "4", "shape": "O1-S2-N4-C5 -49°; S2-N4-C5-Cl6 -80°; O1-S2-C13-C14 179°; N4 on C5 equatorial; Cl6 on C5 axial; Br11 on C10 axial", "delta_e_kcal_per_mol": 7.07}

O=S(=O)(NC1(Cl)CCCCCC1)c1cccnc1

{"conformer": "1", "shape": "O1-S2-N4-C5 -170°; S2-N4-C5-Cl6 79°; O1-S2-C13-C14 34°", "delta_e_kcal_per_mol": 0.00}
{"conformer": "2", "shape": "O1-S2-N4-C5 159°; S2-N4-C5-Cl6 -72°; O1-S2-C13-C14 -131°", "delta_e_kcal_per_mol": 1.29}
{"conformer": "3", "shape": "O1-S2-N4-C5 159°; S2-N4-C5-Cl6 -73°; O1-S2-C13-C14 43°", "delta_e_kcal_per_mol": 1.36}
{"conformer": "4", "shape": "O1-S2-N4-C5 58°; S2-N4-C5-Cl6 78°; O1-S2-C13-C14 168°", "delta_e_kcal_per_mol": 1.46}
{"conformer": "5", "shape": "O1-S2-N4-C5 -58°; S2-N4-C5-Cl6 -78°; O1-S2-C13-C14 -167°", "delta_e_kcal_per_mol": 1.90}

O=S(=O)(N[C@@]1(Cl)CCCS1)[C@@]12CCCC[C@@H]1CCS2

{"conformer": "1", "shape": "O1-S2-N4-C5 -168°; S2-N4-C5-Cl6 -93°; O1-S2-C11-C12 -62°; S2 on C11 equatorial; S19 on C11 axial; C17 on C16 equatorial", "delta_e_kcal_per_mol": 0.00}
{"conformer": "2", "shape": "O1-S2-N4-C5 -26°; S2-N4-C5-Cl6 -60°; O1-S2-C11-C12 -52°; S2 on C11 equatorial; S19 on C11 axial; C17 on C16 equatorial", "delta_e_kcal_per_mol": 0.04}
{"conformer": "3", "shape": "O1-S2-N4-C5 -38°; S2-N4-C5-Cl6 -92°; O1-S2-C11-C12 39°; S2 on C11 equatorial; S19 on C11 axial; C17 on C16 equatorial", "delta_e_kcal_per_mol": 0.95}
{"conformer": "4", "shape": "O1-S2-N4-C5 -8°; S2-N4-C5-Cl6 -71°; O1-S2-C11-C12 53°; S2 on C11 equatorial; S19 on C11 axial; C17 on C16 equatorial", "delta_e_kcal_per_mol": 1.21}
{"conformer": "5", "shape": "O1-S2-N4-C5 -116°; S2-N4-C5-Cl6 -77°; O1-S2-C11-C12 -58°; S2 on C11 equatorial; S19 on C11 axial; C17 on C16 equatorial", "delta_e_kcal_per_mol": 1.76}

O=S(=O)(N[C@@]1(Cl)CCCS1)[C@]12CCCC[C@H]1CCS2

{"conformer": "1", "shape": "O1-S2-N4-C5 19°; S2-N4-C5-Cl6 -79°; O1-S2-C11-C12 52°; S2 on C11 equatorial; S19 on C11 axial; C17 on C16 equatorial", "delta_e_kcal_per_mol": 0.00}
{"conformer": "2", "shape": "O1-S2-N4-C5 19°; S2-N4-C5-Cl6 64°; O1-S2-C11-C12 51°; S2 on C11 equatorial; S19 on C11 axial; C17 on C16 equatorial", "delta_e_kcal_per_mol": 0.14}
{"conformer": "3", "shape": "O1-S2-N4-C5 -171°; S2-N4-C5-Cl6 -92°; O1-S2-C11-C12 -55°; S2 on C11 equatorial; S19 on C11 axial; C17 on C16 equatorial", "delta_e_kcal_per_mol": 1.25}
{"conformer": "4", "shape": "O1-S2-N4-C5 -14°; S2-N4-C5-Cl6 -172°; O1-S2-C11-C12 71°; S2 on C11 axial; S19 on C11 equatorial; C17 on C16 axial", "delta_e_kcal_per_mol": 1.46}
{"conformer": "5", "shape": "O1-S2-N4-C5 -29°; S2-N4-C5-Cl6 -60°; O1-S2-C11-C12 74°; S2 on C11 axial; S19 on C11 equatorial; C17 on C16 axial", "delta_e_kcal_per_mol": 1.64}

O=S(=O)(N[C@@]1(F)C[C@@H]1Nc1c(CCO)noc1Cl)c1ccccc1

{"conformer": "1", "shape": "O1-S2-N4-C5 -167°; S2-N4-C5-F6 71°; C7-C8-N9-C10 172°; C8-N9-C10-C11 121°; C10-C11-C12-C13 -66°; hydrogen bond O14-H···O3 2.01 Å", "delta_e_kcal_per_mol": 0.00}
{"conformer": "2", "shape": "O1-S2-N4-C5 -178°; S2-N4-C5-F6 76°; C7-C8-N9-C10 107°; C8-N9-C10-C11 86°; C10-C11-C12-C13 78°; hydrogen bond N9-H···O14 2.14 Å", "delta_e_kcal_per_mol": 1.14}
{"conformer": "3", "shape": "O1-S2-N4-C5 175°; S2-N4-C5-F6 -82°; C7-C8-N9-C10 56°; C8-N9-C10-C11 68°; C10-C11-C12-C13 62°", "delta_e_kcal_per_mol": 1.75}
{"conformer": "4", "shape": "O1-S2-N4-C5 -9°; S2-N4-C5-F6 76°; C7-C8-N9-C10 113°; C8-N9-C10-C11 126°; C10-C11-C12-C13 -66°", "delta_e_kcal_per_mol": 3.33}
{"conformer": "5", "shape": "O1-S2-N4-C5 151°; S2-N4-C5-F6 -80°; C7-C8-N9-C10 49°; C8-N9-C10-C11 53°; C10-C11-C12-C13 178°; hydrogen bond O14-H···N15 2.21 Å", "delta_e_kcal_per_mol": 4.11}